Effects of one substituent (calculated, gas phase, 298.15 K, from a machine-learned potential, ±0.02 eV):

Bond dissociation enthalpy

substituent: molecule | product | bond dissociation enthalpy (eV)
isopropyl: CC(C)NC(=O)NC(C)(C)C | CC(C)NC(=O)[N]C(C)(C)C + [H] | 4.437
H: CC(C)(C)NC(N)=O | CC(C)(C)[N]C(N)=O + [H] | 4.495
hydroxymethyl: CC(C)(C)NC(=O)NCO | CC(C)(C)[N]C(=O)NCO + [H] | 4.513
methylsulfinyl: CS(=O)NC(=O)NC(C)(C)C | CS(=O)NC(=O)[N]C(C)(C)C + [H] | 4.616
chloro: CC(C)(C)NC(=O)NCl | CC(C)(C)[N]C(=O)NCl + [H] | 4.641

substituent: molecule | product | bond dissociation enthalpy (eV)
ethyl: CCc1ccc2ccc(F)nc2c1 | CCc1ccc2[c]cc(F)nc2c1 + [H] | 4.910
H: Fc1ccc2ccccc2n1 | Fc1c[c]c2ccccc2n1 + [H] | 4.913
acetamido: CC(=O)Nc1ccc2ccc(F)nc2c1 | CC(=O)Nc1ccc2[c]cc(F)nc2c1 + [H] | 4.916
mercapto: Fc1ccc2ccc(S)cc2n1 | Fc1c[c]c2ccc(S)cc2n1 + [H] | 4.917
methoxycarbonyl: COC(=O)c1ccc2ccc(F)nc2c1 | COC(=O)c1ccc2[c]cc(F)nc2c1 + [H] | 4.921

Loss of water

substituent: molecule | product | reaction enthalpy (eV)
methylthio: CSCC(CO)CO | C=C(CO)CSC + O | 0.289
cyclobutyl: OCC(CO)CC1CCC1 | C=C(CO)CC1CCC1 + O | 0.350
H: CC(CO)CO | C=C(C)CO + O | 0.362
vinyl: C=CCC(CO)CO | C=CCC(=C)CO + O | 0.384
ethynyl: C#CCC(CO)CO | C#CCC(=C)CO + O | 0.409